Geometry and vibrations (computed, gas phase, Å, at the energy minimum)

CO/C(CCN)=N\CNC(C)=O, C7H15N3O2:

27
C7H15N3O2
N -1.006 1.367 1.456
H -1.837 2.848 4.041
H -1.405 0.513 1.800
N 0.075 -0.151 0.070
H 3.300 -0.590 -2.135
H -2.777 1.558 3.268
H -1.558 -1.734 -0.687
C 2.563 0.141 -2.463
C 0.912 -0.474 -0.827
O 1.667 0.489 -1.412
C -0.014 1.253 0.408
H 3.066 1.063 -2.730
O -0.794 3.599 1.619
C -1.313 2.563 2.004
H -1.853 -3.332 -0.789
N -1.226 -2.600 -1.091
H -3.105 3.264 2.898
C 1.109 -1.903 -1.243
H 0.210 -2.771 0.495
H 2.024 -0.241 -3.328
C -2.328 2.538 3.121
H 2.131 -2.197 -0.991
H -0.313 1.856 -0.451
H 0.400 -3.871 -0.872
C 0.122 -2.855 -0.592
H 0.943 1.647 0.756
H 1.008 -1.981 -2.327

Frequencies (harmonic, cm-1): 26, 38, 58, 60, 73, 104, 125, 162, 189, 205, 213, 245, 301, 309, 340, 398, 435, 454, 553, 584, 596, 633, 663, 804, 876, 900, 945, 991, 1001, 1055, 1061, 1071, 1096, 1113, 1133, 1162, 1179, 1185, 1208, 1249, 1260, 1266, 1273, 1358, 1393, 1410, 1415, 1436, 1462, 1480, 1488, 1491, 1506, 1513, 1514, 1515, 1545, 1653, 1734, 1746, 3018, 3033, 3036, 3049, 3057, 3068, 3082, 3090, 3126, 3140, 3150, 3165, 3507, 3595, 3664
Zero-point energy: 610 kJ/mol
Entropy at 298.15 K (vibrations below 60 cm^-1 counted as 60): 512.8 J/(mol K)
Rotational constants (GHz): 1.379, 0.432, 0.341

N#Cn1nccc1NN, C4H5N5:

14
C4H5N5
H 0.807 -0.947 -2.167
H -1.112 -1.636 -0.586
H 1.306 1.344 -1.110
C -0.094 0.027 -0.049
C 0.857 1.004 -0.196
C -1.221 -0.895 1.879
C 1.090 1.477 1.122
N -1.965 -1.675 2.305
N 0.368 0.867 2.036
H -0.462 -0.107 -2.785
N -0.205 -0.912 -2.230
N -0.766 -0.761 -0.948
H 1.771 2.250 1.432
N -0.373 -0.036 1.297

Frequencies (harmonic, cm-1): 92, 124, 131, 228, 264, 354, 434, 479, 537, 609, 627, 630, 677, 758, 811, 907, 923, 945, 1050, 1084, 1208, 1251, 1277, 1341, 1366, 1406, 1496, 1566, 1636, 1694, 2305, 3255, 3285, 3462, 3571, 3584
Zero-point energy: 271 kJ/mol
Entropy at 298.15 K (vibrations below 60 cm^-1 counted as 60): 369.5 J/(mol K)
Rotational constants (GHz): 2.260, 1.728, 0.988